Conformers, computed (gas phase, atoms numbered as in the SMILES, hydrogens last, machine-learned potential, ±0.004 eV):

O=C(O)c1cc(CCc2ccc3[nH]nnc3c2)c(O)c(C(=O)O)n1

conformer: shape | relative energy (eV)
1: O1-C2-O3-H25 0°; O1-C2-C4-C5 1°; C5-C6-C7-C8 81°; C6-C7-C8-C9 58°; C7-C8-C9-C10 82°; hydrogen bond O19-H···O22 1.74 Å; hydrogen bond O23-H···N24 2.00 Å | 0.000
2: O1-C2-O3-H25 -180°; O1-C2-C4-C5 0°; C5-C6-C7-C8 -82°; C6-C7-C8-C9 -60°; C7-C8-C9-C10 90°; hydrogen bond O3-H···N24 2.07 Å; hydrogen bond O19-H···O22 1.74 Å; hydrogen bond O23-H···N24 2.05 Å | 0.048
3: O1-C2-O3-H25 180°; O1-C2-C4-C5 -1°; C5-C6-C7-C8 -84°; C6-C7-C8-C9 -60°; C7-C8-C9-C10 -84°; hydrogen bond O3-H···N24 2.00 Å; hydrogen bond O19-H···O22 1.72 Å | 0.060
4: O1-C2-O3-H25 -180°; O1-C2-C4-C5 0°; C5-C6-C7-C8 -103°; C6-C7-C8-C9 179°; C7-C8-C9-C10 -88°; hydrogen bond O3-H···N24 2.08 Å; hydrogen bond O19-H···O22 1.73 Å; hydrogen bond O23-H···N24 2.06 Å | 0.065

CC(C)c1c(/C=N/O)ccc2noc(/C=N/C3CCCCCC3)c12

1: C1-C2-C4-C5 75°; C4-C5-C6-N7 170°; C6-N7-O8-H33 180°; O13-C14-C15-N16 -164°; C15-N16-C17-C18 -121° | 0.000
2: C1-C2-C4-C5 56°; C4-C5-C6-N7 -170°; C6-N7-O8-H33 -179°; O13-C14-C15-N16 176°; C15-N16-C17-C18 -117° | 0.094
3: C1-C2-C4-C5 78°; C4-C5-C6-N7 166°; C6-N7-O8-H33 179°; O13-C14-C15-N16 18°; C15-N16-C17-C18 -114° | 0.120
4: C1-C2-C4-C5 -118°; C4-C5-C6-N7 171°; C6-N7-O8-H33 179°; O13-C14-C15-N16 2°; C15-N16-C17-C18 -116° | 0.127
5: C1-C2-C4-C5 -55°; C4-C5-C6-N7 172°; C6-N7-O8-H33 -180°; O13-C14-C15-N16 -163°; C15-N16-C17-C18 69° | 0.152

CC(C)c1c(/C=N\O)ccc2noc(/C=N/C3CCCCCC3)c12

1: C1-C2-C4-C5 84°; C4-C5-C6-N7 133°; C6-N7-O8-H33 -178°; O13-C14-C15-N16 -171°; C15-N16-C17-C18 -118° | 0.000
2: C1-C2-C4-C5 -45°; C4-C5-C6-N7 -112°; C6-N7-O8-H33 180°; O13-C14-C15-N16 -171°; C15-N16-C17-C18 -116° | 0.029
3: C1-C2-C4-C5 -37°; C4-C5-C6-N7 130°; C6-N7-O8-H33 -179°; O13-C14-C15-N16 12°; C15-N16-C17-C18 127° | 0.074
4: C1-C2-C4-C5 -115°; C4-C5-C6-N7 130°; C6-N7-O8-H33 -179°; O13-C14-C15-N16 -4°; C15-N16-C17-C18 119° | 0.092
5: C1-C2-C4-C5 37°; C4-C5-C6-N7 114°; C6-N7-O8-H33 -180°; O13-C14-C15-N16 -170°; C15-N16-C17-C18 -108° | 0.114

CC(C)c1c(/C=N\O)ccc2noc(/C=N\C3CCCCCC3)c12

1: C1-C2-C4-C5 -50°; C4-C5-C6-N7 132°; C6-N7-O8-H33 -179°; O13-C14-C15-N16 110°; C15-N16-C17-C18 139° | 0.000
2: C1-C2-C4-C5 -80°; C4-C5-C6-N7 -133°; C6-N7-O8-H33 178°; O13-C14-C15-N16 -79°; C15-N16-C17-C18 136° | 0.014
3: C1-C2-C4-C5 -89°; C4-C5-C6-N7 -132°; C6-N7-O8-H33 179°; O13-C14-C15-N16 -21°; C15-N16-C17-C18 158° | 0.041
4: C1-C2-C4-C5 72°; C4-C5-C6-N7 -115°; C6-N7-O8-H33 180°; O13-C14-C15-N16 107°; C15-N16-C17-C18 140° | 0.045
5: C1-C2-C4-C5 -110°; C4-C5-C6-N7 128°; C6-N7-O8-H33 -179°; O13-C14-C15-N16 -21°; C15-N16-C17-C18 168° | 0.071

C=C[C@H](C)N/C=C\C(F)(F)F

1: C1-C2-C3-C4 -120°; C2-C3-N5-C6 -64°; C3-N5-C6-C7 163°; C6-C7-C8-F9 104° | 0.000
2: C1-C2-C3-C4 133°; C2-C3-N5-C6 -156°; C3-N5-C6-C7 -158°; C6-C7-C8-F9 11° | 0.014
3: C1-C2-C3-C4 -2°; C2-C3-N5-C6 59°; C3-N5-C6-C7 158°; C6-C7-C8-F9 -127° | 0.031
4: C1-C2-C3-C4 -2°; C2-C3-N5-C6 -79°; C3-N5-C6-C7 158°; C6-C7-C8-F9 -117° | 0.033